# Computed vibrations (gas phase, harmonic)

## N#Cc1ccc([C@H](O)[C@@H](O)CS)cc1, C10H11NO2S

Harmonic vibrations (cm^-1): 36, 45, 72, 98, 122, 136, 183, 227, 240, 258, 306, 325, 370, 408, 432, 459, 466, 500, 519, 545, 574, 577, 655, 735, 748, 758, 809, 851, 857, 865, 916, 978, 996, 1038, 1041, 1076, 1107, 1132, 1139, 1196, 1205, 1218, 1231, 1250, 1269, 1275, 1321, 1343, 1354, 1381, 1422, 1432, 1450, 1467, 1550, 1615, 1663, 2281, 2698, 2991, 3006, 3066, 3135, 3181, 3202, 3211, 3216, 3764, 3799
Zero-point energy: 507.2 kJ/mol
Entropy at 298.15 K (vibrations below 60 cm^-1 counted as 60): 491.6 J/(mol K)
Rotational constants (GHz): 1.093, 0.297, 0.256

## N#Cc1ccc([C@H](O)[C@H](O)Cc2cccs2)cc1, C14H13NO2S

Harmonic vibrations (cm^-1): 25, 30, 37, 63, 90, 91, 116, 141, 200, 242, 260, 276, 308, 323, 384, 396, 407, 442, 463, 486, 518, 529, 553, 565, 574, 614, 650, 658, 714, 722, 743, 760, 782, 826, 845, 858, 869, 872, 882, 918, 942, 978, 998, 1040, 1042, 1068, 1098, 1106, 1116, 1137, 1167, 1196, 1215, 1220, 1228, 1244, 1269, 1288, 1308, 1321, 1336, 1357, 1386, 1396, 1428, 1439, 1447, 1480, 1485, 1550, 1576, 1613, 1663, 2280, 3002, 3014, 3056, 3110, 3178, 3204, 3204, 3210, 3225, 3226, 3256, 3777, 3796
Zero-point energy: 633.5 kJ/mol
Entropy at 298.15 K (vibrations below 60 cm^-1 counted as 60): 544.8 J/(mol K)
Rotational constants (GHz): 0.685, 0.189, 0.163

## N#Cc1ccc(C[C@H](O)[C@H](N)O)cc1, C10H12N2O2

Harmonic vibrations (cm^-1): 36, 43, 53, 112, 125, 156, 220, 239, 284, 291, 316, 354, 409, 421, 445, 478, 506, 542, 549, 574, 606, 656, 713, 720, 759, 801, 842, 859, 868, 926, 977, 979, 995, 1018, 1042, 1075, 1095, 1106, 1132, 1184, 1199, 1213, 1220, 1238, 1285, 1314, 1325, 1350, 1359, 1376, 1388, 1438, 1445, 1468, 1495, 1548, 1612, 1639, 1661, 2281, 2982, 3059, 3065, 3119, 3179, 3186, 3208, 3210, 3499, 3590, 3738, 3773
Zero-point energy: 556.1 kJ/mol
Entropy at 298.15 K (vibrations below 60 cm^-1 counted as 60): 478.4 J/(mol K)
Rotational constants (GHz): 1.644, 0.316, 0.299